## Bond dissociation enthalpies (computed, gas phase, 298.15 K, ±0.02 eV)

### Fc1ccnc(-c2ccco2)n1

bond  radicals formed                              bond dissociation enthalpy (eV)
C-F   [F] (fluorine atom) + [c]1ccnc(-c2ccco2)n1   5.465
C-C   Fc1ccn[c]n1 + [c]1ccco1                      5.434
C-H   Fc1ccnc(-c2[c]cco2)n1 + [H] (hydrogen atom)  5.244
C-H   Fc1ccnc(-c2c[c]co2)n1 + [H] (hydrogen atom)  5.212
C-H   Fc1ccnc(-c2cc[c]o2)n1 + [H] (hydrogen atom)  5.197
C-H   Fc1[c]cnc(-c2ccco2)n1 + [H] (hydrogen atom)  5.066
C-H   Fc1c[c]nc(-c2ccco2)n1 + [H] (hydrogen atom)  4.678

### CCCNC(=O)C(N)C(=O)O

bond  radicals formed                                  bond dissociation enthalpy (eV)
C-O   CCCNC(=O)C(N)[C]=O + [OH] (hydroxyl radical)     4.980
O-H   CCCNC(=O)C(N)C([O])=O + [H] (hydrogen atom)      4.972
N-H   CCC[N]C(=O)C(N)C(=O)O + [H] (hydrogen atom)      4.822
C-N   CCC[NH] + NC([C]=O)C(=O)O                        4.544
C-H   [CH2]CCNC(=O)C(N)C(=O)O + [H] (hydrogen atom)    4.406
N-H   CCCNC(=O)C([NH])C(=O)O + [H] (hydrogen atom)     4.391
C-N   [CH2]CC + [NH]C(=O)C(N)C(=O)O                    4.348
C-H   C[CH]CNC(=O)C(N)C(=O)O + [H] (hydrogen atom)     4.325
C-H   CC[CH]NC(=O)C(N)C(=O)O + [H] (hydrogen atom)     4.050
C-C   [CH3] (methyl radical) + [CH2]CNC(=O)C(N)C(=O)O  3.933
C-C   CCCNC(=O)[CH]N + O=[C]O                          3.647
C-N   CCCNC(=O)[CH]C(=O)O + [NH2] (amino radical)      3.628
C-C   [CH2]C (ethyl radical) + [CH2]NC(=O)C(N)C(=O)O   3.612
C-H   CCCNC(=O)[C](N)C(=O)O + [H] (hydrogen atom)      3.448
C-C   CCCN[C]=O + N[CH]C(=O)O                          3.167

### O=[N+]([O-])Cc1cc[nH]c1

bond  radicals formed                                   bond dissociation enthalpy (eV)
C-H   O=[N+]([O-])Cc1[c][nH]cc1 + [H] (hydrogen atom)   5.226
C-H   O=[N+]([O-])Cc1[c]c[nH]c1 + [H] (hydrogen atom)   5.216
C-H   O=[N+]([O-])Cc1c[c][nH]c1 + [H] (hydrogen atom)   5.212
C-C   [CH2][N+](=O)[O-] + [c]1cc[nH]c1                  4.776
N-H   O=[N+]([O-])CC1=C[N]C=C1 + [H] (hydrogen atom)    4.201
C-H   O=[N+]([O-])[CH]c1cc[nH]c1 + [H] (hydrogen atom)  3.634
C-N   O=[N+][O-] + [CH2]c1cc[nH]c1                      2.196

### O=P(O)(O)OCc1ccncc1

bond  radicals formed                               bond dissociation enthalpy (eV)
O-P   O=[P](O)OCc1ccncc1 + [OH] (hydroxyl radical)  5.351
O-H   [O]P(=O)(O)OCc1ccncc1 + [H] (hydrogen atom)   4.978
C-H   O=P(O)(O)OCc1[c]cncc1 + [H] (hydrogen atom)   4.911
O-P   O=[P](O)O + [O]Cc1ccncc1                      4.864
C-H   O=P(O)(O)OCc1c[c]ncc1 + [H] (hydrogen atom)   4.667
C-C   [CH2]OP(=O)(O)O + [c]1ccncc1                  4.412
C-H   O=P(O)(O)O[CH]c1ccncc1 + [H] (hydrogen atom)  3.749
C-O   [O]P(=O)(O)O + [CH2]c1ccncc1                  3.480

### CN(C)CC(C)(C)Cl

bond  radicals formed                            bond dissociation enthalpy (eV)
C-H   [CH2]C(C)(Cl)CN(C)C + [H] (hydrogen atom)  4.401
C-H   [CH2]N(C)CC(C)(C)Cl + [H] (hydrogen atom)  4.010
C-H   CN(C)[CH]C(C)(C)Cl + [H] (hydrogen atom)   3.960
C-C   C[C](Cl)CN(C)C + [CH3] (methyl radical)    3.735
C-Cl  C[C](C)CN(C)C + [Cl] (chlorine atom)       3.620
C-N   C[N]C + [CH2]C(C)(C)Cl                     3.374
C-C   [CH2]N(C)C + C[C](C)Cl                     3.365
C-N   [CH3] (methyl radical) + C[N]CC(C)(C)Cl    3.296

### NCC(=O)CO

bond  radicals formed                         bond dissociation enthalpy (eV)
O-H   NCC(=O)C[O] + [H] (hydrogen atom)       4.661
N-H   [NH]CC(=O)CO + [H] (hydrogen atom)      4.373
C-O   [CH2]C(=O)CN + [OH] (hydroxyl radical)  3.889
C-C   NC[C]=O + [CH2]O                        3.539
C-H   NCC(=O)[CH]O + [H] (hydrogen atom)      3.526
C-N   [NH2] (amino radical) + [CH2]C(=O)CO    3.470
C-C   [CH2]N + O=[C]CO                        3.448
C-H   N[CH]C(=O)CO + [H] (hydrogen atom)      3.296

### CC(=O)CC=CC(=O)COC(C)=O

bond  radicals formed                                    bond dissociation enthalpy (eV)
C-H   CC(=O)C[C]=CC(=O)COC(C)=O + [H] (hydrogen atom)    4.681
C-H   CC(=O)CC=[C]C(=O)COC(C)=O + [H] (hydrogen atom)    4.554
C-O   CC(=O)CC=CC(=O)C[O] + C[C]=O (acetyl radical)      4.347
C-H   [CH2]C(=O)OCC(=O)C=CCC(C)=O + [H] (hydrogen atom)  4.289
C-C   [CH]=CCC(C)=O + CC(=O)OC[C]=O                      4.227
C-H   [CH2]C(=O)CC=CC(=O)COC(C)=O + [H] (hydrogen atom)  4.198
C-C   CC(=O)CC=CC(=O)CO[C]=O + [CH3] (methyl radical)    4.170
C-C   [CH2]C(C)=O + [CH]=CC(=O)COC(C)=O                  4.136
C-H   CC(=O)CC=CC(=O)[CH]OC(C)=O + [H] (hydrogen atom)   3.906
C-C   [CH3] (methyl radical) + CC(=O)OCC(=O)C=CC[C]=O    3.707
C-C   CC(=O)CC=C[C]=O + [CH2]OC(C)=O                     3.548
C-O   [CH2]C(=O)C=CCC(C)=O + CC([O])=O                   3.546
C-H   CC(=O)[CH]C=CC(=O)COC(C)=O + [H] (hydrogen atom)   3.503
C-C   C[C]=O (acetyl radical) + [CH2]C=CC(=O)COC(C)=O    2.884

### CS(=O)(=O)c1ccc(CO)nn1

bond  radicals formed                                      bond dissociation enthalpy (eV)
C-H   CS(=O)(=O)c1[c]cc(CO)nn1 + [H] (hydrogen atom)       4.976
C-H   CS(=O)(=O)c1c[c]c(CO)nn1 + [H] (hydrogen atom)       4.870
O-H   CS(=O)(=O)c1ccc(C[O])nn1 + [H] (hydrogen atom)       4.604
C-H   [CH2]S(=O)(=O)c1ccc(CO)nn1 + [H] (hydrogen atom)     4.550
C-C   CS(=O)(=O)c1cc[c]nn1 + [CH2]O                        4.314
C-O   [CH2]c1ccc(S(C)(=O)=O)nn1 + [OH] (hydroxyl radical)  3.645
C-H   CS(=O)(=O)c1ccc([CH]O)nn1 + [H] (hydrogen atom)      3.423
C-S   C[S](=O)=O + OCc1cc[c]nn1                            3.325
C-S   [CH3] (methyl radical) + O=[S](=O)c1ccc(CO)nn1       3.230